Calculated isomers of C8H9F3O3 (isolated molecules, 298.15 K, machine-learned potential, ±0.2 kcal/mol)

isomer: relative enthalpy (kcal/mol)
C=C(CO/C=C\C(F)(F)F)OC(C)=O: 2.8
C=C(CO/C=C/C(F)(F)F)OC(C)=O: 0.0